## Computed electron affinities of radicals (gas phase, 298.15 K, ±0.02 eV)

radical	anion	electron affinity (eV)
N#C[CH]NS(=O)(=O)CCO	N#C[CH-]NS(=O)(=O)CCO	2.412
N#CC[N]S(=O)(=O)CCO	N#CC[N-]S(=O)(=O)CCO	4.018
N#CCNS(=O)(=O)[CH]CO	N#CCNS(=O)(=O)[CH-]CO	2.982
N#C[CH]NS(=O)(=O)CCc1ccccc1	N#C[CH-]NS(=O)(=O)CCc1ccccc1	2.031
N#CC[N]S(=O)(=O)CCc1ccccc1	N#CC[N-]S(=O)(=O)CCc1ccccc1	3.724
N#CCNS(=O)(=O)[CH]Cc1ccccc1	N#CCNS(=O)(=O)[CH-]Cc1ccccc1	2.356
N#C[CH]NS(=O)(=O)CN	N#C[CH-]NS(=O)(=O)CN	2.378
N#CC[N]S(=O)(=O)CN	N#CC[N-]S(=O)(=O)CN	3.714
N#CCNS(=O)(=O)[CH]N	N#CCNS(=O)(=O)[CH-]N	2.050
N#C[CH]NS(=O)(=O)CO	N#C[CH-]NS(=O)(=O)CO	2.419
N#CC[N]S(=O)(=O)CO	N#CC[N-]S(=O)(=O)CO	3.875
N#CCNS(=O)(=O)[CH]O	N#CCNS(=O)(=O)[CH-]O	2.083
N#CCNS(=O)(=O)C[O]	N#CCNS(=O)(=O)C[O-]	3.694
N#C[CH]NS(=O)(=O)CS	N#C[CH-]NS(=O)(=O)CS	2.374
N#CC[N]S(=O)(=O)CS	N#CC[N-]S(=O)(=O)CS	3.842
N#CCNS(=O)(=O)[CH]S	N#CCNS(=O)(=O)[CH-]S	2.633
N#CCNS(=O)(=O)C[S]	N#CCNS(=O)(=O)C[S-]	3.374
N#C[CH]NS(=O)(=O)Cc1ccccc1	N#C[CH-]NS(=O)(=O)Cc1ccccc1	2.193
N#CC[N]S(=O)(=O)Cc1ccccc1	N#CC[N-]S(=O)(=O)Cc1ccccc1	3.715
N#CCNS(=O)(=O)[CH]c1ccccc1	N#CCNS(=O)(=O)[CH-]c1ccccc1	2.644
N#C[CH]S(=O)(=O)NCC(=O)O	N#C[CH-]S(=O)(=O)NCC(=O)O	3.555
N#CCS(=O)(=O)[N]CC(=O)O	N#CCS(=O)(=O)[N-]CC(=O)O	4.162
N#CCS(=O)(=O)N[CH]C(=O)O	N#CCS(=O)(=O)N[CH-]C(=O)O	2.618
N#CCS(=O)(=O)NCC([O])=O	N#CCS(=O)(=O)NCC(=O)[O-]	4.532
N#C[CH]S(=O)(=O)NCC(F)(F)F	N#C[CH-]S(=O)(=O)NCC(F)(F)F	3.429
N#CCS(=O)(=O)[N]CC(F)(F)F	N#CCS(=O)(=O)[N-]CC(F)(F)F	4.073